Relaxed molecules: calculated positions (Å); atoms in the order of the SMILES, hydrogens last

# O=[N+]([O-])/C=C(\OC(F)(F)F)C1CC1

atom x y z
O1 0.617 -3.599 -1.244
N2 -0.103 -2.626 -1.045
O3 -1.265 -2.522 -1.398
C4 0.515 -1.550 -0.295
C5 0.243 -0.257 -0.485
O6 -0.552 0.097 -1.557
C7 -1.644 0.867 -1.325
F8 -2.348 0.434 -0.287
F9 -1.325 2.140 -1.089
F10 -2.391 0.825 -2.407
C11 0.836 0.835 0.302
C12 1.478 0.576 1.634
C13 0.156 1.275 1.581
H14 1.276 -1.893 0.382
H15 1.255 1.625 -0.302
H16 2.357 1.156 1.862
H17 1.490 -0.434 2.013
H18 0.118 2.336 1.773
H19 -0.713 0.713 1.887

# CC(C)(C)[C@H]1C=C[C@H](c2cccs2)C=C1

atom x y z
C1 -0.668 1.990 -2.894
C2 0.160 1.950 -1.610
C3 0.325 3.383 -1.104
C4 1.534 1.357 -1.909
C5 -0.588 1.102 -0.534
C6 -0.864 -0.298 -1.001
C7 -0.391 -1.397 -0.413
C8 0.457 -1.384 0.827
C9 -0.091 -2.327 1.866
C10 0.502 -3.437 2.401
C11 -0.312 -4.095 3.365
C12 -1.511 -3.467 3.542
S13 -1.655 -2.082 2.544
C14 0.600 0.005 1.383
C15 0.121 1.098 0.788
H16 -0.732 1.011 -3.367
H17 -0.210 2.673 -3.611
H18 -1.681 2.343 -2.695
H19 0.735 4.012 -1.895
H20 1.005 3.438 -0.255
H21 -0.636 3.807 -0.802
H22 1.446 0.341 -2.294
H23 2.151 1.326 -1.010
H24 2.049 1.961 -2.656
H25 -1.555 1.605 -0.396
H26 -1.497 -0.411 -1.873
H27 -0.639 -2.373 -0.814
H28 1.454 -1.770 0.579
H29 1.488 -3.768 2.110
H30 -0.022 -4.987 3.899
H31 -2.314 -3.743 4.203
H32 1.098 0.088 2.342
H33 0.245 2.052 1.284

# COC(=O)/C=C(\O)CC(F)(F)F

atom x y z
C1 3.160 1.437 -1.537
O2 2.286 1.126 -0.443
C3 1.274 0.312 -0.745
O4 1.104 -0.138 -1.872
C5 0.418 0.022 0.389
C6 -0.651 -0.789 0.232
O7 -0.986 -1.367 -0.918
C8 -1.578 -1.129 1.357
C9 -2.824 -0.274 1.377
F10 -2.532 1.023 1.521
F11 -3.548 -0.400 0.266
F12 -3.603 -0.623 2.408
H13 3.909 2.102 -1.123
H14 2.608 1.926 -2.334
H15 3.620 0.530 -1.921
H16 0.640 0.464 1.345
H17 -0.323 -1.069 -1.582
H18 -1.896 -2.166 1.268
H19 -1.080 -0.986 2.314

# O=C(O)C/C=C(\c1ccco1)C1CC1

atom x y z
O1 2.302 -3.052 -0.970
C2 2.289 -2.038 -1.617
O3 3.185 -1.795 -2.596
C4 1.317 -0.897 -1.479
C5 0.357 -1.107 -0.351
C6 -0.477 -0.199 0.184
C7 -0.629 1.171 -0.275
C8 -1.322 2.220 0.257
C9 -1.126 3.329 -0.620
C10 -0.333 2.877 -1.621
O11 -0.019 1.568 -1.434
C12 -1.351 -0.541 1.343
C13 -0.958 -1.592 2.336
C14 -0.924 -0.143 2.733
H15 3.762 -2.568 -2.628
H16 1.891 0.023 -1.372
H17 0.804 -0.797 -2.439
H18 0.354 -2.103 0.069
H19 -1.890 2.196 1.170
H20 -1.518 4.325 -0.519
H21 0.081 3.336 -2.499
H22 -2.411 -0.450 1.144
H23 -0.011 -2.091 2.201
H24 -1.744 -2.211 2.741
H25 -1.677 0.223 3.415
H26 0.049 0.318 2.827

# [SiH3][C@@H](Br)Cc1ccncc1

atom x y z
Si1 -0.641 -2.220 -1.037
C2 -0.638 -1.674 0.768
Br3 -0.515 -3.320 1.832
C4 0.498 -0.740 1.187
C5 0.406 0.573 0.457
C6 -0.555 1.521 0.799
C7 -0.629 2.703 0.075
N8 0.176 2.999 -0.950
C9 1.095 2.087 -1.271
C10 1.247 0.875 -0.608
H11 -1.697 -3.229 -1.225
H12 -0.894 -1.065 -1.919
H13 0.685 -2.793 -1.336
H14 -1.600 -1.245 1.046
H15 1.455 -1.218 0.977
H16 0.444 -0.573 2.264
H17 -1.232 1.350 1.626
H18 -1.368 3.453 0.330
H19 1.746 2.340 -2.099
H20 2.016 0.180 -0.919

# CC(=O)OC/C(=N/O)[Si](C)(C)C

atom x y z
C1 2.604 -1.540 -2.518
C2 1.209 -1.010 -2.656
O3 0.438 -1.277 -3.541
O4 0.907 -0.177 -1.639
C5 -0.422 0.374 -1.687
C6 -0.637 1.090 -0.387
N7 -0.801 2.352 -0.534
O8 -1.001 2.990 0.702
Si9 -0.643 0.162 1.277
C10 -2.249 0.477 2.167
C11 0.824 0.718 2.280
C12 -0.508 -1.659 0.888
H13 2.687 -2.107 -1.593
H14 3.307 -0.713 -2.463
H15 2.832 -2.175 -3.366
H16 -0.503 1.061 -2.527
H17 -1.132 -0.440 -1.825
H18 -1.100 3.910 0.446
H19 -3.103 0.203 1.545
H20 -2.294 -0.125 3.076
H21 -2.350 1.526 2.439
H22 1.755 0.508 1.752
H23 0.775 1.788 2.476
H24 0.852 0.191 3.235
H25 0.424 -1.892 0.374
H26 -0.537 -2.235 1.815
H27 -1.335 -2.002 0.265

# C=CC[C@@H](C)OC(=O)CCCO

atom x y z
C1 2.497 0.319 -1.800
C2 1.740 1.220 -1.179
C3 0.438 1.734 -1.707
C4 -0.712 1.504 -0.743
C5 -2.031 2.048 -1.243
O6 -0.814 0.070 -0.584
C7 -1.241 -0.376 0.600
O8 -1.636 0.342 1.492
C9 -1.109 -1.870 0.698
C10 0.321 -2.283 1.066
C11 0.745 -1.875 2.470
O12 0.928 -0.479 2.622
H13 2.200 -0.101 -2.753
H14 3.429 -0.022 -1.375
H15 2.061 1.610 -0.218
H16 0.504 2.813 -1.878
H17 0.207 1.264 -2.664
H18 -0.477 1.925 0.235
H19 -2.283 1.599 -2.203
H20 -1.964 3.127 -1.371
H21 -2.824 1.834 -0.530
H22 -1.375 -2.305 -0.264
H23 -1.810 -2.220 1.455
H24 0.388 -3.371 0.994
H25 1.022 -1.862 0.344
H26 0.022 -2.253 3.201
H27 1.709 -2.328 2.697
H28 0.062 -0.061 2.642

# NC(=C=O)CCl

atom x y z
N1 1.413 -0.366 0.221
C2 0.093 -0.082 -0.248
C3 -0.123 0.278 -1.504
O4 -0.299 0.527 -2.627
C5 -1.031 -0.112 0.712
Cl6 -0.964 1.280 1.865
H7 1.936 0.469 0.446
H8 1.944 -0.936 -0.418
H9 -0.972 -1.002 1.333
H10 -1.997 -0.056 0.221